Reaction enthalpies from bond strengths, calculated (isolated molecules, 298.15 K, bond dissociation enthalpies in kcal/mol, machine-learned potential, ±0.5 kcal/mol):

C=CC1CC1OC(F)(F)F + [H][H] -> C=C + FC(F)(F)OC1CC1; broken C-C in C=CC1CC1OC(F)(F)F 110.4, H-H in [H][H] 104.1; formed C-H in C=C 110.5, C-H in FC(F)(F)OC1CC1 109.3; ΔH 214.5 - 219.8 = -5.3 kcal/mol

CCC=CN=[N+]=[N-] + Cl -> [N-]=[N+]=NC=CCCl + C; broken C-C in CCC=CN=[N+]=[N-] 72.1, Cl-H in Cl 103.0; formed C-Cl in [N-]=[N+]=NC=CCCl 66.2, C-H in C 104.7; ΔH 175.1 - 170.9 = 4.2 kcal/mol